**Calculated isomers (gas phase, 298.15 K, machine-learned potential, ±0.3 kcal/mol)**

C11H12N6O3S

isomer: relative enthalpy (kcal/mol)
- O=C(N[C@@H]1COC[C@@H]1/N=C/Oc1cn[nH]c1)c1csnn1: 0.0
- O=C(N[C@@H]1COC[C@H]1/N=C/Oc1cn[nH]c1)c1csnn1: 0.5
- O=C(N[C@@H]1COC[C@H]1/N=C\Oc1cn[nH]c1)c1csnn1: 1.2
- O=C(N[C@@H]1COC[C@@H]1/N=C\Oc1cn[nH]c1)c1csnn1: 1.5

C7H16N2O

- CN(C)[C@@](C)(O)C[C@H]1CN1: 0.0
- CN(C)[C@@](C)(O)C[C@@H]1CN1: 2.8

C10H7BrF3N7O2

- Cc1ncnnc1OCc1nncc(/C(Br)=N/OC(F)(F)F)n1: 0.0
- Cc1ncnnc1OCc1nncc(/C(Br)=N\OC(F)(F)F)n1: 5.1